Enthalpies of isomers (calculated, gas phase, 298.15 K):

C6H9N3O3 (±0.2 kcal/mol)

isomer: enthalpy above the lowest of these (kcal/mol)
CC(=O)N[C@H]1C(=O)N[C@H]1C(N)=O: 1.6
CC(=O)N[C@H]1C(=O)N[C@@H]1C(N)=O: 0.0

C4H5NO (±0.16 kcal/mol)

C/C(C#N)=C\O: 1.9
C/C(C#N)=C/O: 0.0

C7H10O (±0.4 kcal/mol)

C#CC/C=C/CCO: 22.1
O=C/C=C/C1CCC1: 0.0

C13H26N2O4Si (±0.3 kcal/mol)

CCOC[C@]1([Si](C)(C)CC(N)=O)C[C@](O)(C(C)=O)CN1: 2.9
CCOC[C@]1([Si](C)(C)CC(N)=O)C[C@@](O)(C(C)=O)CN1: 0.0

C6H15NO (±0.4 kcal/mol)

COCC[C@H](C)CN: 9.0
CO[C@H](C)CCCN: 7.3
COC(C)(C)CCN: 4.9
C[C@H](O)CCN(C)C: 3.5
CN(C)CC(C)(C)O: 2.6
C[C@H](CO)CCCN: 0.0

C14H25N3OSi (±0.3 kcal/mol)

C[Si](C)(C)N(c1ccccc1)[C@H]1CCNC[C@H]1NO: 0.6
C[Si](C)(C)N(c1ccccc1)[C@H]1CCNC[C@@H]1NO: 0.0